## Geometry and vibrations, calculated (gas phase, Å, at the energy minimum)

### Cc1nc(N)c(/N=C\c2ccccc2)s1, C11H11N3S

26
Cc1nc(N)c(/N=C\c2ccccc2)s1
C 1.62 -2.90 2.17
C 0.47 -2.37 1.39
N -0.56 -3.10 1.06
C -1.45 -2.37 0.32
N -2.59 -2.97 -0.14
C -1.10 -1.06 0.06
N -2.00 -0.20 -0.54
C -1.76 1.01 -0.89
C -0.48 1.74 -0.88
C 0.63 1.24 -1.58
C 1.82 1.96 -1.60
C 1.92 3.17 -0.93
C 0.82 3.67 -0.24
C -0.38 2.97 -0.23
S 0.45 -0.75 0.81
H 2.39 -3.29 1.50
H 2.07 -2.13 2.79
H 1.27 -3.72 2.80
H -2.93 -3.71 0.44
H -3.30 -2.31 -0.43
H -2.62 1.56 -1.27
H 0.55 0.30 -2.10
H 2.67 1.57 -2.15
H 2.85 3.72 -0.94
H 0.89 4.62 0.28
H -1.24 3.36 0.29

Vibrational wavenumbers, cm⁻¹: 24, 32, 38, 74, 113, 147, 211, 222, 230, 273, 303, 387, 407, 421, 461, 496, 511, 520, 579, 594, 625, 630, 687, 696, 702, 712, 738, 766, 850, 863, 885, 948, 991, 993, 1008, 1016, 1045, 1048, 1052, 1099, 1125, 1174, 1198, 1212, 1225, 1248, 1314, 1354, 1408, 1415, 1434, 1479, 1481, 1491, 1524, 1528, 1580, 1623, 1641, 1645, 1652, 3049, 3120, 3121, 3150, 3176, 3181, 3190, 3199, 3209, 3558, 3678
Zero-point energy: 531.0 kJ/mol
Entropy at 298.15 K (vibrations below 60 cm^-1 counted as 60): 490.7 J/(mol K)
Rotational constants (GHz): 1.032, 0.365, 0.295

### CO[C@@H](O)C[S@@](C)=O, C4H10O3S

18
CO[C@@H](O)C[S@@](C)=O
C -2.28 1.71 -0.72
O -1.18 0.83 -0.81
C -0.20 1.09 0.16
O -0.67 0.97 1.46
C 0.95 0.13 -0.14
S 0.32 -1.57 -0.14
C 1.93 -2.36 -0.04
O -0.31 -1.76 1.20
H -2.80 1.60 0.23
H -1.95 2.75 -0.83
H -2.95 1.46 -1.54
H 0.15 2.13 0.06
H -0.76 0.02 1.65
H 1.71 0.22 0.63
H 1.37 0.33 -1.12
H 2.44 -2.02 0.86
H 1.75 -3.43 0.01
H 2.50 -2.12 -0.93

Vibrational wavenumbers, cm⁻¹: 62, 99, 119, 191, 207, 226, 246, 299, 348, 362, 406, 560, 623, 683, 705, 730, 878, 926, 951, 969, 1021, 1072, 1106, 1151, 1186, 1199, 1232, 1283, 1334, 1356, 1388, 1435, 1455, 1475, 1477, 1497, 1508, 1522, 3016, 3018, 3043, 3064, 3104, 3135, 3150, 3156, 3159, 3615
Zero-point energy: 387.3 kJ/mol
Entropy at 298.15 K (vibrations below 60 cm^-1 counted as 60): 402.0 J/(mol K)
Rotational constants (GHz): 3.486, 1.034, 0.999